Reaction thermochemistry (computed, gas phase, 298.15 K, ±0.6 kcal/mol)

reaction	type	heat of reaction (kcal/mol)
Nc1cnnnc1C=O + hydroxylamine (NO) → Nc1cnnnc1C=NO + water (O)	oxime formation	-13.5
Nc1cnnnc1C=O + chlorine (ClCl) → Nc1c(Cl)nnnc1C=O + hydrogen chloride (Cl)	chlorination of the aromatic ring	-30.6
Nc1cnnnc1C=O + hydrogen peroxide (OO) → Nc1cnnnc1C(=O)O + water (O)	oxidation of the C(=O)-H group with hydrogen peroxide	-88.0
Nc1cnnnc1C=O + hydrogen ([H][H]) → Nc1cnnnc1CO	hydrogenation of the C=O bond	-15.2
Nc1cnns1 + nitric acid (O[N+](=O)[O-]) → Nc1snnc1[N+](=O)[O-] + water (O)	nitration of the aromatic ring with nitric acid	-29.3
Nc1cnns1 + chlorine (ClCl) → Nc1snnc1Cl + hydrogen chloride (Cl)	chlorination of the aromatic ring	-27.9
Nc1cnoc1[N+](=O)[O-] + 3 hydrogen ([H][H]) → Nc1cnoc1N + 2 water (O)	reduction of the nitro group with hydrogen	-115.6
Nc1cnoc1[N+](=O)[O-] + nitric acid (O[N+](=O)[O-]) → Nc1c([N+](=O)[O-])noc1[N+](=O)[O-] + water (O)	nitration of the aromatic ring with nitric acid	-21.9